**Enthalpies of isomers, calculated (isolated molecules, 298.15 K)**

**C12H10N2O3 (±1.1 kJ/mol)**

isomer	ΔH relative to the lowest isomer listed (kJ/mol)
N#Cc1ccc(/C=N\C(=O)CCC(=O)O)cc1	11.6
N#Cc1ccc(/C=N/C(=O)CCC(=O)O)cc1	0.0

**C6H11NO2 (±1.7 kJ/mol)**

isomer	ΔH relative to the lowest isomer listed (kJ/mol)
C=C[C@@H](O)N/C=C/CO	147.8
C=CN(C)COC(C)=O	47.4
CCN(C)/C=C/C(=O)O	0.0

**C6H11NS (±0.8 kJ/mol)**

isomer	ΔH relative to the lowest isomer listed (kJ/mol)
SC/C=N\CC1CC1	18.1
SC/C=N/CC1CC1	0.0

**C16H27NOS (±3 kJ/mol)**

isomer	ΔH relative to the lowest isomer listed (kJ/mol)
C(/CCC1COC1)=N\[C@@H]1CSC[C@@H]2CCCCC[C@H]21	238.8
OCN1CC[C@@]2(CS[C@@H]3CC[C@H]4CCC[C@H]43)CC[C@@H]12	173.8
CO[C@@]12SCC[C@@H](C)CC[C@@H]1[C@@H](C)[C@H](C)C[C@H]2C#N	124.8
O=C(C[C@@H]1CNCS1)[C@@]12CCCCC[C@@H]1CCCC2	82.3
O=C(C[C@@H]1CCCNCC1)[C@@H]1CCC[C@@H]2SCC[C@H]21	77.5
O=C(N[C@@H]1CSCC[C@@H]2CCCC[C@H]21)C1CCCC1	13.7
O=C(NC1CCCC1)[C@@H]1CCCC[C@H]2CCCS[C@H]21	9.7
O=C(NC1CCCCCC1)[C@@]12CCCC[C@@H]1CSC2	0.0

**C11H10N6O4S2 (±1.4 kJ/mol)**

isomer	ΔH relative to the lowest isomer listed (kJ/mol)
Cc1cc(/N=N\c2ncc(S(=O)(=O)CS)c(C(=O)O)n2)ncn1	10.2
Cc1cc(/N=N/c2ncc(S(=O)(=O)CS)c(C(=O)O)n2)ncn1	0.0

**C16H27ClN2O2S (±1.3 kJ/mol)**

isomer	ΔH relative to the lowest isomer listed (kJ/mol)
C=C[C@@H]1C[C@@]2(Cl)CCN(CC)C[C@@H]2[C@H](C)[C@@H]1S(=O)(=O)[C@H]1CN1	20.4
C=C[C@@H]1C[C@@]2(Cl)CCN(CC)C[C@@H]2[C@H](C)[C@@H]1S(=O)(=O)[C@@H]1CN1	14.8
C=C[C@@H]1C[C@@]2(Cl)CCN(CC)C[C@@H]2[C@H](C)[C@H]1S(=O)(=O)[C@@H]1CN1	10.3
C=C[C@@H]1C[C@]2(Cl)CCN(CC)C[C@@H]2[C@@H](C)[C@H]1S(=O)(=O)[C@@H]1CN1	0.0

**C7H8N2S (±1.9 kJ/mol)**

isomer	ΔH relative to the lowest isomer listed (kJ/mol)
N/N=C/C=C/c1cccs1	154.9
SC/N=C/c1ccncc1	73.2
N#C[C@@H](N)Cc1cccs1	45.5
C[C@@](N)(C#N)c1cccs1	40.9
N#CC[C@@H](N)c1cccs1	37.1
NC(=S)Cc1ccncc1	0.0

**C14H16N6O4 (±1.4 kJ/mol)**

isomer	ΔH relative to the lowest isomer listed (kJ/mol)
OCN(c1c[nH]c(Cc2[nH]cnc2/C=N\O)c1)c1occc1NO	8.8
OCN(c1c[nH]c(Cc2[nH]cnc2/C=N/O)c1)c1occc1NO	0.0